## Conformers (calculated, gas phase, atoms numbered as in the SMILES, hydrogens last, machine-learned potential, ±0.004 eV)

### CP(C)CC(=O)C[C@H](O)C=O

conformer,shape,energy above the lowest (eV)
1,C1-P2-C4-C5 60°; P2-C4-C5-O6 -78°; C4-C5-C7-C8 -175°; C5-C7-C8-O9 59°; C7-C8-O9-H23 -63°; hydrogen bond O9-H···O6 2.09 Å,0.000
2,C1-P2-C4-C5 73°; P2-C4-C5-O6 -96°; C4-C5-C7-C8 178°; C5-C7-C8-O9 61°; C7-C8-O9-H23 -60°; hydrogen bond O9-H···O6 2.06 Å,0.006
3,C1-P2-C4-C5 72°; P2-C4-C5-O6 -112°; C4-C5-C7-C8 153°; C5-C7-C8-O9 64°; C7-C8-O9-H23 -52°; hydrogen bond O9-H···O6 1.98 Å,0.019
4,C1-P2-C4-C5 77°; P2-C4-C5-O6 -92°; C4-C5-C7-C8 -169°; C5-C7-C8-O9 -63°; C7-C8-O9-H23 63°; hydrogen bond O9-H···O6 2.09 Å,0.023
5,C1-P2-C4-C5 76°; P2-C4-C5-O6 -91°; C4-C5-C7-C8 -175°; C5-C7-C8-O9 -169°; C7-C8-O9-H23 -124°; hydrogen bond O9-H···O11 2.02 Å,0.033

### CC(C)N1CCN(F)CC1

conformer,shape,energy above the lowest (eV)
1,C1-C2-N4-C5 -71°; C2 on N4 equatorial; F8 on N7 equatorial,0.000
2,C1-C2-N4-C5 -163°; C2 on N4 equatorial; F8 on N7 axial,0.038
3,C1-C2-N4-C5 -59°; C2 on N4 equatorial; F8 on N7 axial,0.048

### COc1ccc2c(c1)c(S(N)(=O)=O)cc1ccccc12

conformer,shape,energy above the lowest (eV)
1,C1-O2-C3-C4 179°; C7-C9-S10-N11 -65°; C9-S10-N11-H27 -95°,0.000
2,C1-O2-C3-C4 -180°; C7-C9-S10-N11 180°; C9-S10-N11-H27 -116°,0.031
3,C1-O2-C3-C4 1°; C7-C9-S10-N11 -64°; C9-S10-N11-H27 130°,0.073

### CC(=O)N[C@H]1CCC[C@H](N(C)C)C1

conformer,shape,energy above the lowest (eV)
1,C1-C2-N4-C5 -174°; C2-N4-C5-C6 80°; C8-C9-N10-C11 60°; N4 on C5 equatorial; N10 on C9 axial,0.000
2,C1-C2-N4-C5 -180°; C2-N4-C5-C6 160°; C8-C9-N10-C11 -72°; N4 on C5 axial; N10 on C9 equatorial,0.025
3,C1-C2-N4-C5 176°; C2-N4-C5-C6 -63°; C8-C9-N10-C11 57°; N4 on C5 equatorial; N10 on C9 axial,0.041
4,C1-C2-N4-C5 12°; C2-N4-C5-C6 87°; C8-C9-N10-C11 180°; N4 on C5 equatorial; N10 on C9 axial,0.074
5,C1-C2-N4-C5 -9°; C2-N4-C5-C6 152°; C8-C9-N10-C11 73°; N4 on C5 axial; N10 on C9 equatorial,0.146

### CC(=O)N[C@H]1CCC[C@@H](N(C)C)C1

conformer,shape,energy above the lowest (eV)
1,C1-C2-N4-C5 176°; C2-N4-C5-C6 159°; C8-C9-N10-C11 -162°; N4 on C5 equatorial; N10 on C9 equatorial,0.000
2,C1-C2-N4-C5 175°; C2-N4-C5-C6 158°; C8-C9-N10-C11 -59°; N4 on C5 equatorial; N10 on C9 equatorial,0.003
3,C1-C2-N4-C5 -176°; C2-N4-C5-C6 80°; C8-C9-N10-C11 -178°; N4 on C5 equatorial; N10 on C9 equatorial,0.008
4,C1-C2-N4-C5 176°; C2-N4-C5-C6 154°; C8-C9-N10-C11 -72°; N4 on C5 equatorial; N10 on C9 equatorial,0.019
5,C1-C2-N4-C5 -179°; C2-N4-C5-C6 -65°; C8-C9-N10-C11 71°; N4 on C5 equatorial; N10 on C9 equatorial,0.075

### NC[C@H](F)CO

conformer,shape,energy above the lowest (eV)
1,H7-N1-C2-C3 177°; N1-C2-C3-F4 61°; C2-C3-C5-O6 59°; C3-C5-O6-H14 -38°; hydrogen bond O6-H···N1 1.95 Å,0.000
2,H7-N1-C2-C3 180°; N1-C2-C3-F4 -63°; C2-C3-C5-O6 179°; C3-C5-O6-H14 -56°,0.038
3,H7-N1-C2-C3 178°; N1-C2-C3-F4 63°; C2-C3-C5-O6 -177°; C3-C5-O6-H14 -60°,0.045
4,H7-N1-C2-C3 83°; N1-C2-C3-F4 -169°; C2-C3-C5-O6 61°; C3-C5-O6-H14 59°,0.059
5,H7-N1-C2-C3 -176°; N1-C2-C3-F4 168°; C2-C3-C5-O6 37°; C3-C5-O6-H14 -70°; hydrogen bond O6-H···N1 2.27 Å,0.087